**Geometry and vibrations of N#CC[C@H]1COC(=O)[C@H]1c1cccs1, C10H9NO2S, calculated (gas phase, Å, at the energy minimum)**

Frequencies (harmonic, cm-1): 36, 52, 76, 82, 134, 170, 188, 239, 261, 328, 365, 377, 478, 506, 536, 569, 614, 628, 710, 714, 731, 760, 817, 854, 861, 874, 883, 926, 937, 966, 1012, 1029, 1064, 1094, 1098, 1134, 1152, 1184, 1224, 1234, 1253, 1274, 1315, 1329, 1366, 1391, 1399, 1406, 1472, 1486, 1531, 1583, 1852, 2298, 3021, 3058, 3065, 3099, 3115, 3140, 3222, 3239, 3258
Zero-point energy: 108.8 kcal/mol
Entropy at 298.15 K (vibrations below 60 cm^-1 counted as 60): 466.4 J/(mol K)
Rotational constants (GHz): 0.873, 0.490, 0.370

23
C10H9NO2S
S -1.886 -0.316 -1.792
C -0.758 1.085 2.817
O 2.680 -0.571 -0.902
C 0.524 0.596 -0.756
H -3.121 -2.352 -2.317
H 1.455 2.238 1.963
C -0.409 0.370 1.592
C 1.978 0.270 -0.425
C 1.365 2.038 0.899
H -1.278 -0.187 1.245
H 0.932 -2.293 -0.753
C 0.066 1.342 0.508
H -0.721 2.063 0.296
H 1.508 2.964 0.342
H -1.073 -3.806 -1.548
O 2.410 1.118 0.538
H 0.372 -0.357 1.823
C -1.101 -2.728 -1.528
C -0.020 -1.913 -1.090
C -0.299 -0.577 -1.173
N -1.015 1.690 3.768
H 0.570 1.324 -1.573
C -2.179 -1.998 -1.934